# Acidities (calculated, isolated molecules, 298.15 K, ±0.02 eV)

## O=C(CC1CO1)OO

ion formed: atom; deprotonation enthalpy (eV)
O=C([CH-]C1CO1)OO: C; 15.122
O=C(CC1CO1)O[O-]: O; 15.146

## CC(=O)NCC(=O)O

CC(=O)NCC(=O)[O-]: O; 14.397
CC(=O)[N-]CC(=O)O: N; 14.704
CC(=O)N[CH-]C(=O)O: C; 15.493